Calculated electron affinities of radicals (isolated molecules, 298.15 K, machine-learned potential, ±0.4 kcal/mol)

| radical | anion | electron affinity (kcal/mol) |
| --- | --- | --- |
| [NH]c1ccccc1F | [NH-]c1ccccc1F | 41.3 |
| [NH]c1cc(N)sn1 | [NH-]c1cc(N)sn1 | 41.5 |
| CC([S])CCN(C)C | CC([S-])CCN(C)C | 45.8 |
| [NH]c1cc(N)ns1 | [NH-]c1cc(N)ns1 | 48.3 |
| Cc1cscc1[S] | Cc1cscc1[S-] | 52.5 |
| O=C[CH]SCCO | O=C[CH-]SCCO | 57.6 |
| C=CC([CH]C#N)=NC | C=CC([CH-]C#N)=NC | 58.4 |
| [O]CCSCC=O | O=CCSCC[O-] | 59.3 |
| [C]#CCCOS(=O)(=O)O | [C-]#CCCOS(=O)(=O)O | 94.7 |
| C#CCCOS([O])(=O)=O | C#CCCOS(=O)(=O)[O-] | 114.0 |